Computed reaction thermochemistry (isolated molecules, 298.15 K, ±1.8 to 4 kJ/mol)

reaction: type | reaction enthalpy (kJ/mol)
NCC(=O)Cl + C -> CC(=O)Cl + CN: exchange of groups with methane | 21
COC(=O)c1cc2cccc(C(F)(F)F)c2[nH]1 + O[N+](=O)[O-] -> COC(=O)c1cc2c([N+](=O)[O-])ccc(C(F)(F)F)c2[nH]1 + O: nitration of the aromatic ring with nitric acid | -120
Nc1cc(SCOC(F)(F)F)nnn1 + ClCl -> Nc1nnnc(SCOC(F)(F)F)c1Cl + Cl: chlorination of the aromatic ring | -121